**Computed enthalpies of isomers (isolated molecules, 298.15 K)**

**C11H21NOS (±0.6 kcal/mol)**

isomer: relative enthalpy (kcal/mol)
- C1COC[C@@H](CS[C@H]2CCCNC2)C1: 32.3
- OCC[C@@H]1CCC[C@@H]2CSCCN[C@H]12: 26.0
- CS[C@@H]1CC[C@@H](C(N)=O)C[C@H]1C(C)C: 0.0

**C10H14O2 (±0.2 kcal/mol)**

- C=C(C)/C=C\OCC(=C)[C@@H]1CO1: 2.4
- C=C(C)/C=C/OCC(=C)[C@@H]1CO1: 0.0